# Bond lengths and angles (calculated, isolated molecules, atoms numbered as in the SMILES, hydrogens last)

## C=CCC(=N)N(C)C

bond: length (Å)
C1=C2: 1.332
C2-C3: 1.505
C3-C4: 1.511
C4=N5: 1.285
C4-N6: 1.375
N6-C7: 1.448
N6-C8: 1.450
C1-H9: 1.080
C1-H10: 1.082
C2-H11: 1.084
C3-H12: 1.091
C3-H13: 1.092
N5-H14: 1.014
C7-H15: 1.084
C7-H16: 1.089
C7-H17: 1.095
C8-H18: 1.094
C8-H19: 1.088
C8-H20: 1.084

angle: value (degrees)
C1-C2-C3: 125.2
C2-C3-C4: 113.9
C3-C4-N5: 123.5
C3-C4-N6: 117.2
N5-C4-N6: 119.3
C4-N6-C7: 121.7
C4-N6-C8: 116.5
C7-N6-C8: 114.1

## C=CCC(=N)OC

bond: length (Å)
C1=C2: 1.332
C2-C3: 1.495
C3-C4: 1.510
C4=N5: 1.268
C4-O6: 1.345
O6-C7: 1.427
C1-H8: 1.080
C1-H9: 1.082
C2-H10: 1.084
C3-H11: 1.092
C3-H12: 1.091
N5-H13: 1.015
C7-H14: 1.084
C7-H15: 1.087
C7-H16: 1.087

angle: value (degrees)
C1-C2-C3: 123.9
C2-C3-C4: 113.0
C3-C4-N5: 128.3
C3-C4-O6: 110.2
N5-C4-O6: 121.4
C4-O6-C7: 115.2